Torsional profiles of N#CC[C@@H]1CCC(=O)N1 (calculated, isolated molecules, the rest relaxed at each angle, atoms numbered as in the SMILES, hydrogens last, ±0.4 kJ/mol)

| C2-C3-C4-C5 angle (degrees) | relative energy (kJ/mol) |
| --- | --- |
| 0 | 17.7 |
| 30 | 6.7 |
| 60 | 2.4 |
| 90 | 14.8 |
| 120 | 20.1 |
| 150 | 5.7 |
| 180 | 0.0 |
| 210 | 11.3 |
| 240 | 16.6 |
| 270 | 5.1 |
| 300 | 0.8 |
| 330 | 12.7 |